Conformers, calculated (isolated molecules, atoms numbered as in the SMILES, hydrogens last, machine-learned potential, ±0.4 kJ/mol):

O/N=C(/CCl)c1cccs1:

conformer: shape, ΔE (kJ/mol)
1: H11-O1-N2-C3 -180°; N2-C3-C4-Cl5 -109°; N2-C3-C6-C7 -180°, 0.0
2: H11-O1-N2-C3 -179°; N2-C3-C4-Cl5 108°; N2-C3-C6-C7 -6°, 6.3

O/N=C(\CCl)c1cccs1:

1: H11-O1-N2-C3 180°; N2-C3-C4-Cl5 -101°; N2-C3-C6-C7 175°, 0.0
2: H11-O1-N2-C3 180°; N2-C3-C4-Cl5 -94°; N2-C3-C6-C7 3°, 6.9

C(#C[C@H]1CS[C@H]2OC[C@@H]3CCCCO[C@H]3[C@@H]2C1)C1CC1:

1: differs in other angles, 0.0
2: differs in other angles, 2.8
3: differs in other angles, 4.7
4: differs in other angles, 4.8
5: differs in other angles, 5.2